Geometry, computed (gas phase, Å, at the energy minimum):

20
C8H9NO2
H 2.3526 0.5403 -2.8265
C 0.5644 0.6697 -1.6475
H -0.8885 1.4901 1.7604
C -1.4666 0.7896 -0.2040
H -0.6410 2.6778 0.4729
C 1.7122 -1.3512 -0.2846
H 2.1842 -2.1634 0.2487
C 0.4650 -0.8831 0.1443
O -1.1119 -1.0719 1.9421
H 0.1451 1.4746 -2.2358
H -2.2683 2.3430 1.0705
C -1.3035 1.8942 0.8402
N 2.3865 -0.8575 -1.3198
H -2.1531 0.0365 0.1715
C -0.1654 -1.5063 1.3335
C 1.8018 0.1436 -1.9834
C -0.1450 0.1681 -0.5584
H -1.8913 1.2122 -1.1154
O 0.4454 -2.6525 1.7016
H -0.0226 -2.9538 2.4900
SMILES: CCc1ccncc1C(=O)O

23
C9H11NO2
C -0.8660 -0.9418 -1.5292
H 1.7743 -1.5894 3.1545
H -2.9530 -0.8044 -0.9535
O 1.9376 -0.1239 1.6932
N 0.1031 3.0072 -0.0228
C 0.9197 -0.5240 0.9136
H -2.4024 -2.4466 -1.2959
H -1.0575 -0.8195 -2.5963
H 1.2177 2.0809 1.4300
C -0.6694 2.8055 -1.0940
C -0.9775 1.5500 -1.5931
H -0.0492 -1.6486 -1.4125
H -1.0550 3.6945 -1.5761
H 3.3130 -0.6874 3.0488
H 2.9146 -1.9491 1.8488
O 0.5450 -1.6709 0.8674
C -2.1173 -1.4960 -0.8482
C -0.4839 0.4022 -0.9748
C 2.5185 -1.1638 2.4866
H -1.9305 -1.6595 0.2103
C 0.3314 0.6073 0.1482
H -1.6022 1.4597 -2.4718
C 0.5890 1.9176 0.5667
SMILES: CCc1ccncc1C(=O)OC

21
C8H10N2O
C 0.9091 0.8244 1.4935
N -1.3633 1.1227 2.2049
C 1.5888 -0.4207 -0.5668
C 0.5334 0.0791 0.3786
C -1.3733 -0.9148 -0.9510
N -2.4506 -1.7027 -0.6769
H 1.9564 1.0169 1.6848
H 0.2414 1.8981 3.2289
C -0.0518 1.3185 2.3632
H -2.7927 0.2618 1.0139
H 2.4772 -0.6654 0.0175
H 1.2537 -1.3272 -1.0648
C -0.8402 -0.1428 0.2135
H -2.7906 -2.2840 -1.4216
C 1.9392 0.6321 -1.6184
C -1.7264 0.3997 1.1466
H -2.6847 -1.9446 0.2668
H 2.7352 0.2705 -2.2673
H 2.2774 1.5535 -1.1443
O -0.9055 -0.8261 -2.0712
H 1.0673 0.8509 -2.2298
SMILES: CCc1ccncc1C(N)=O